Conformers (calculated, isolated molecules, atoms numbered as in the SMILES, hydrogens last, ±0.1 kcal/mol)

**CC(=O)Nc1ccc(C(C)(C)C)nc1**

{"conformer": "1", "shape": "C1-C2-N4-C5 -177°; C2-N4-C5-C6 -2°; C7-C8-C9-C10 0°", "energy_above_the_lowest_kcal_per_mol": 0.00}
{"conformer": "2", "shape": "C1-C2-N4-C5 -177°; C2-N4-C5-C6 -2°; C7-C8-C9-C10 180°", "energy_above_the_lowest_kcal_per_mol": 0.88}
{"conformer": "3", "shape": "C1-C2-N4-C5 178°; C2-N4-C5-C6 -179°; C7-C8-C9-C10 -180°", "energy_above_the_lowest_kcal_per_mol": 2.12}
{"conformer": "4", "shape": "C1-C2-N4-C5 0°; C2-N4-C5-C6 1°; C7-C8-C9-C10 -121°", "energy_above_the_lowest_kcal_per_mol": 4.11}
{"conformer": "5", "shape": "C1-C2-N4-C5 0°; C2-N4-C5-C6 179°; C7-C8-C9-C10 1°", "energy_above_the_lowest_kcal_per_mol": 4.57}

**CC(=O)Nc1ccc(C(C)C)nc1**

{"conformer": "1", "shape": "C1-C2-N4-C5 177°; C2-N4-C5-C6 2°; C7-C8-C9-C10 119°", "energy_above_the_lowest_kcal_per_mol": 0.00}
{"conformer": "2", "shape": "C1-C2-N4-C5 -177°; C2-N4-C5-C6 -3°; C7-C8-C9-C10 -62°", "energy_above_the_lowest_kcal_per_mol": 0.81}
{"conformer": "3", "shape": "C1-C2-N4-C5 177°; C2-N4-C5-C6 -178°; C7-C8-C9-C10 -62°", "energy_above_the_lowest_kcal_per_mol": 2.12}
{"conformer": "4", "shape": "C1-C2-N4-C5 2°; C2-N4-C5-C6 129°; C7-C8-C9-C10 121°", "energy_above_the_lowest_kcal_per_mol": 2.96}
{"conformer": "5", "shape": "C1-C2-N4-C5 0°; C2-N4-C5-C6 1°; C7-C8-C9-C10 -120°", "energy_above_the_lowest_kcal_per_mol": 4.18}

**CC(=O)Nc1ccc(C(F)(F)F)nc1**

{"conformer": "1", "shape": "C1-C2-N4-C5 -178°; C2-N4-C5-C6 -1°; C7-C8-C9-F10 1°", "energy_above_the_lowest_kcal_per_mol": 0.00}
{"conformer": "2", "shape": "C1-C2-N4-C5 -177°; C2-N4-C5-C6 177°; C7-C8-C9-F10 119°", "energy_above_the_lowest_kcal_per_mol": 1.41}
{"conformer": "3", "shape": "C1-C2-N4-C5 -4°; C2-N4-C5-C6 44°; C7-C8-C9-F10 -120°", "energy_above_the_lowest_kcal_per_mol": 3.90}
{"conformer": "4", "shape": "C1-C2-N4-C5 -2°; C2-N4-C5-C6 -137°; C7-C8-C9-F10 120°", "energy_above_the_lowest_kcal_per_mol": 4.00}